Calculated deprotonation enthalpies (isolated molecules, 298.15 K, ±2 kJ/mol)

O=[N+]([O-])CNCCl

ion formed	atom	deprotonation enthalpy (kJ/mol)
O=[N+]([O-])[CH-]NCCl	C	1465.8

CSCNS(=O)(=O)c1cccc(C(=O)O)c1

ion formed	atom	deprotonation enthalpy (kJ/mol)
CSCNS(=O)(=O)c1cccc(C(=O)[O-])c1	O	1379.1
CSC[N-]S(=O)(=O)c1cccc(C(=O)O)c1	N	1396.3

Cc1cc(Cc2ccccc2)nc(S)n1

ion formed	atom	deprotonation enthalpy (kJ/mol)
Cc1cc(Cc2ccccc2)nc([S-])n1	S	1417.8

CSCOC(=O)C(N)C(C)C

ion formed	atom	deprotonation enthalpy (kJ/mol)
CSCOC(=O)[C-](N)C(C)C	C	1519.7
CSCOC(=O)C([NH-])C(C)C	N	1580.6

CC(O)(O)C1CC1

ion formed	atom	deprotonation enthalpy (kJ/mol)
CC([O-])(O)C1CC1	O	1514.8

O=[N+]([O-])c1ccc(C(CCCl)=NO)cc1

ion formed	atom	deprotonation enthalpy (kJ/mol)
O=[N+]([O-])c1ccc(C(CCCl)=N[O-])cc1	O	1390.5

OCC1CSC(F)C1

ion formed	atom	deprotonation enthalpy (kJ/mol)
[O-]CC1CSC(F)C1	O	1525.0

CC#CC(Br)CC(N)=O

ion formed	atom	deprotonation enthalpy (kJ/mol)
CC#CC(Br)CC([NH-])=O	N	1477.7

CSCS(=O)(=O)NCNC(C)=O

ion formed	atom	deprotonation enthalpy (kJ/mol)
CSCS(=O)(=O)[N-]CNC(C)=O	N	1410.8
CSCS(=O)(=O)NC[N-]C(C)=O	N	1436.2
CS[CH-]S(=O)(=O)NCNC(C)=O	C	1457.7
[CH2-]C(=O)NCNS(=O)(=O)CSC	C	1503.0

Nc1ccnc(C(F)(F)F)c1

ion formed	atom	deprotonation enthalpy (kJ/mol)
[NH-]c1ccnc(C(F)(F)F)c1	N	1454.4